**Geometry (computed, isolated molecules, Å, at the energy minimum)**

9
C4HBrN2S
Br -3.094 0.286 -0.206
C 2.011 1.270 -0.135
C 0.835 0.468 -0.043
N 2.993 1.879 -0.202
S 0.944 -1.220 0.272
N -0.377 0.941 -0.191
C -1.269 -0.073 -0.048
C -0.756 -1.314 0.205
H -1.287 -2.238 0.349

Structure: N#Cc1nc(Br)cs1